Calculated forces (±0.009 eV/Å), one bond to hydrogen stretched or pressed. Atoms in the order of the SMILES, hydrogens last

molecule           bond    relaxed length (Å)  length (Å)  force on H, away from its neighbour (eV/Å)  energy above the relaxed shape (eV)
CC(C)(C)CNC(=O)CN  C9–H23  1.090               1.002       3.713                                       0.149